Electron affinities of radicals (computed, gas phase, 298.15 K, from a machine-learned potential, ±0.02 eV):

radical                        anion                           electron affinity (eV)
[CH2]C(=O)C1CC(=O)N(S)C1       [CH2-]C(=O)C1CC(=O)N(S)C1       2.485
CC(=O)[C]1CC(=O)N(S)C1         CC(=O)[C-]1CC(=O)N(S)C1         2.130
CC(=O)C1[CH]C(=O)N(S)C1        CC(=O)C1[CH-]C(=O)N(S)C1        2.262
CC(=O)C1CC(=O)N([S])C1         CC(=O)C1CC(=O)N([S-])C1         2.397
[CH2]C(=O)C1CNC(=O)C1          [CH2-]C(=O)C1CNC(=O)C1          2.355
CC(=O)[C]1CNC(=O)C1            CC(=O)[C-]1CNC(=O)C1            1.971
CC(=O)C1C[N]C(=O)C1            CC(=O)C1C[N-]C(=O)C1            2.983
CC(=O)C1[CH]C(=O)NC1           CC(=O)C1[CH-]C(=O)NC1           1.925
[CH2]C(=O)N1CC(C(=O)O)CC1=O    [CH2-]C(=O)N1CC(C(=O)O)CC1=O    2.288
CC(=O)N1C[C](C(=O)O)CC1=O      CC(=O)N1C[C-](C(=O)O)CC1=O      2.202
CC(=O)N1CC(C([O])=O)CC1=O      CC(=O)N1CC(C(=O)[O-])CC1=O      4.020
CC(=O)N1CC(C(=O)O)[CH]C1=O     CC(=O)N1CC(C(=O)O)[CH-]C1=O     2.785
[CH2]C(=O)N1CC(C(F)(F)F)CC1=O  [CH2-]C(=O)N1CC(C(F)(F)F)CC1=O  2.258
CC(=O)N1CC(C(F)(F)F)[CH]C1=O   CC(=O)N1CC(C(F)(F)F)[CH-]C1=O   2.631
[CH2]C(=O)N1CC(C)CC1=O         [CH2-]C(=O)N1CC(C)CC1=O         1.960
CC(=O)N1CC(C)[CH]C1=O          CC(=O)N1CC(C)[CH-]C1=O          2.131
[CH2]C(=O)N1CC(C2CC2)CC1=O     [CH2-]C(=O)N1CC(C2CC2)CC1=O     1.984
CC(=O)N1CC(C2CC2)[CH]C1=O      CC(=O)N1CC(C2CC2)[CH-]C1=O      2.171